**Bonds broken and formed (computed, gas phase, 298.15 K, bond dissociation enthalpies in kJ/mol, ±2 kJ/mol)**

NCCc1cccc(F)c1 + CCl → CCCc1cccc(F)c1 + NCl; broken C-N in NCCc1cccc(F)c1 363.3, C-Cl in CCl 349.7; formed C-C in CCCc1cccc(F)c1 377.0, N-Cl in NCl 256.4; ΔH 713.0 - 633.4 = 79.6 kJ/mol

NCCc1cccc(N)c1 + F → NF + CCc1cccc(N)c1; broken N-C in NCCc1cccc(N)c1 363.6, F-H in F 570.3; formed N-F in NF 291.8, C-H in CCc1cccc(N)c1 425.4; ΔH 933.9 - 717.2 = 216.7 kJ/mol

NCc1cccc(CCC(F)(F)F)c1 + ClCl → NCCl + FC(F)(F)CCc1cccc(Cl)c1; broken C-C in NCc1cccc(CCC(F)(F)F)c1 398.8, Cl-Cl in ClCl 242.0; formed C-Cl in NCCl 342.8, C-Cl in FC(F)(F)CCc1cccc(Cl)c1 405.2; ΔH 640.8 - 748.0 = -107.2 kJ/mol